## Isomers of C17H31Cl, computed (gas phase, 298.15 K, ±0.3 kcal/mol)

isomer: ΔH relative to the lowest isomer listed (kcal/mol)
CCC[C@@H](CCl)[C@@H]1C[C@H]2CC[C@H]2C[C@H]1C(C)(C)C: 0.0
CCC[C@@H](CCl)[C@@H]1C[C@@H]2CC[C@@H]2C[C@@H]1C(C)(C)C: 7.9
CCC[C@@H](CCl)[C@@H]1C[C@@H]2CC[C@H]2C[C@H]1C(C)(C)C: 10.7
CCC[C@@H](CCl)[C@H]1C[C@@H]2CC[C@H]2C[C@@H]1C(C)(C)C: 12.2